## Calculated geometry (isolated molecules, Å, at the energy minimum)

26
C7H8BrN7O2Si
N -1.107 -3.874 1.039
N -1.478 2.463 -1.645
O -0.730 1.204 0.227
Br 1.702 1.933 -0.959
Si 1.163 -0.623 0.703
H 1.859 -0.472 3.046
H 2.936 -2.277 0.478
C -1.549 2.070 -0.387
N -2.554 2.635 0.312
N -1.988 -3.044 1.319
C 1.430 0.222 2.323
H 3.474 -0.692 -0.113
N -3.159 3.426 -0.538
O -1.381 -1.751 1.260
H 2.412 -1.705 -1.105
H -0.735 -1.365 -3.475
H 0.487 0.597 2.718
C -0.123 -0.080 -1.709
N 0.113 -3.270 0.776
C 2.641 -1.392 -0.086
H 2.113 1.063 2.204
C -0.441 -0.781 -2.637
C -0.118 -1.997 0.924
C 0.308 0.594 -0.503
N -2.507 3.303 -1.673
H -2.768 3.812 -2.500
SMILES: C#C[C@@](Br)(Oc1nn[nH]n1)[Si](C)(C)c1nnno1

21
C6H13NO
H -1.464 0.005 -1.479
C -0.456 0.031 0.455
H 0.708 -0.213 -2.208
H 1.404 1.207 -1.361
H 0.081 -0.255 2.538
N 2.733 -0.341 -1.643
H -1.523 -1.532 -0.610
H -1.658 -0.295 2.229
C -0.684 -0.586 1.834
C 0.924 -0.431 -0.035
H 0.930 -1.524 -0.086
H 1.677 -0.143 0.703
H -1.463 1.859 1.012
C -1.555 -0.448 -0.492
C -0.510 1.552 0.579
O 2.823 -1.109 -2.571
H -2.536 -0.181 -0.096
H 0.288 1.919 1.226
H -0.650 -1.675 1.785
H -0.418 2.043 -0.389
C 1.347 0.119 -1.391
SMILES: CC(C)(C)CCN=O

22
C11H8ClFO
C -1.963 1.033 1.446
H -1.036 -1.000 -1.200
Cl -1.873 -1.636 1.393
C 2.206 -1.015 -0.191
H -0.013 -2.178 -3.140
C 0.831 -0.773 -0.156
O 1.002 0.686 1.691
H 2.815 -0.669 0.631
C 2.775 -1.684 -1.262
C 1.948 -2.086 -2.299
C 0.027 -1.193 -1.216
H -0.457 2.588 1.183
H -3.016 0.875 1.646
C -2.347 3.435 1.549
F 2.492 -2.729 -3.341
H -3.395 3.270 1.757
C -1.505 2.408 1.373
H 3.833 -1.893 -1.309
C 0.285 0.000 0.989
H -2.003 4.457 1.495
C 0.585 -1.850 -2.304
C -1.190 -0.048 1.264
SMILES: C=C/C=C(/Cl)C(=O)c1ccc(F)cc1

22
C11H8ClFO
C -0.607 0.900 -0.717
C 1.644 -0.197 0.973
C 2.565 -0.802 1.910
C -1.039 1.011 -2.041
Cl 2.458 2.295 1.558
H -3.135 -1.048 0.474
H 1.025 -0.867 0.389
H -1.052 0.090 1.225
H 2.018 -2.802 1.498
C -2.528 -0.479 -0.214
C -2.190 0.367 -2.465
C -2.913 -0.366 -1.537
H -0.461 1.613 -2.728
F -4.032 -0.984 -1.937
C 2.643 -2.130 2.071
C 0.604 1.675 -0.318
H 3.333 -2.570 2.776
O 0.867 2.731 -0.855
C -1.361 0.156 0.192
H -2.536 0.429 -3.485
H 3.197 -0.143 2.489
C 1.499 1.121 0.741
SMILES: C=C/C=C(\Cl)C(=O)c1ccc(F)cc1

25
C10H14O
C -3.113 1.115 0.786
C 1.462 -0.358 -0.528
H 2.492 -1.642 -2.678
H 1.061 -0.733 -1.461
H 3.223 -0.080 0.674
H -4.854 2.033 2.715
H -1.197 -0.006 -0.818
H -3.374 0.745 -0.208
H 4.062 0.006 -3.373
O 4.284 -0.924 -3.447
C 3.804 -1.033 -1.086
C -0.803 0.372 0.121
C -1.637 0.954 0.996
H -3.381 2.173 0.825
C 3.556 -1.619 -2.438
H -3.767 -0.699 1.858
H -1.239 1.323 1.936
C 0.617 0.217 0.351
H 1.009 0.594 1.291
H -5.242 0.385 3.455
C 2.884 -0.482 -0.274
H 4.839 -1.036 -0.766
H 3.924 -2.643 -2.476
C -3.900 0.377 1.831
C -4.708 0.961 2.714
SMILES: C=CC/C=C/C=C/C=C\CO